Computed proton affinities (gas phase, 298.15 K, from a machine-learned potential, ±1.9 kJ/mol):

**N#CCC=CCC=O**

{"ion_formed": "[NH+]#CCC=CCC=O", "atom": "N", "proton_affinity_kj_per_mol": 801.7}
{"ion_formed": "N#CCC=CCC=[OH+]", "atom": "O", "proton_affinity_kj_per_mol": 790.5}

**CCC(O)Br**

{"ion_formed": "CCC([OH2+])Br", "atom": "O", "proton_affinity_kj_per_mol": 742.8}

**SC1=NCCO1**

{"ion_formed": "SC1=NCC[OH+]1", "atom": "O", "proton_affinity_kj_per_mol": 742.7}
{"ion_formed": "[SH2+]C1=NCCO1", "atom": "S", "proton_affinity_kj_per_mol": 735.2}

**OCCCOB(O)O**

{"ion_formed": "OCCC[OH+]B(O)O", "atom": "O", "proton_affinity_kj_per_mol": 867.9}
{"ion_formed": "OB(O)OCCC[OH2+]", "atom": "O", "proton_affinity_kj_per_mol": 856.0}
{"ion_formed": "OCCCOB(O)[OH2+]", "atom": "O", "proton_affinity_kj_per_mol": 808.8}

**CNC1CC1OC**

{"ion_formed": "C[NH2+]C1CC1OC", "atom": "N", "proton_affinity_kj_per_mol": 953.3}

**C#CCSCC=C**

{"ion_formed": "C#CC[SH+]CC=C", "atom": "S", "proton_affinity_kj_per_mol": 832.8}

**CSC1CCCC1Br**

{"ion_formed": "C[SH+]C1CCCC1Br", "atom": "S", "proton_affinity_kj_per_mol": 853.4}

**O=C(CS)SCCF**

{"ion_formed": "[OH+]=C(CS)SCCF", "atom": "O", "proton_affinity_kj_per_mol": 841.3}
{"ion_formed": "O=C(CS)[SH+]CCF", "atom": "S", "proton_affinity_kj_per_mol": 785.7}

**C=C(C)C1=NNCC1**

{"ion_formed": "C=C(C)C1=[NH+]NCC1", "atom": "N", "proton_affinity_kj_per_mol": 920.8}
{"ion_formed": "C=C(C)C1=N[NH2+]CC1", "atom": "N", "proton_affinity_kj_per_mol": 913.0}

**CC(=O)OC1CC1Br**

{"ion_formed": "CC(=[OH+])OC1CC1Br", "atom": "O", "proton_affinity_kj_per_mol": 823.0}
{"ion_formed": "CC(=O)[OH+]C1CC1Br", "atom": "O", "proton_affinity_kj_per_mol": 757.4}

**COC(=O)C=C=CCS**

{"ion_formed": "COC(=[OH+])C=C=CCS", "atom": "O", "proton_affinity_kj_per_mol": 872.2}
{"ion_formed": "C[OH+]C(=O)C=C=CCS", "atom": "O", "proton_affinity_kj_per_mol": 800.1}
{"ion_formed": "COC(=O)C=C=CC[SH2+]", "atom": "S", "proton_affinity_kj_per_mol": 799.6}